Acidities, computed (gas phase, 298.15 K, ±0.5 kcal/mol):

CC(C)CC(C)CS:

| ion formed | atom | deprotonation enthalpy (kcal/mol) |
| --- | --- | --- |
| CC(C)CC(C)C[S-] | S | 351.8 |

CC(C)CC(C)C[N+](=O)[O-]:

| ion formed | atom | deprotonation enthalpy (kcal/mol) |
| --- | --- | --- |
| CC(C)CC(C)[CH-][N+](=O)[O-] | C | 354.8 |

CC(CBr)CC(=O)O:

| ion formed | atom | deprotonation enthalpy (kcal/mol) |
| --- | --- | --- |
| CC(CBr)CC(=O)[O-] | O | 339.4 |
| CC([CH-]C(=O)O)CBr | C | 358.0 |

CC(CBr)CC(N)=O:

| ion formed | atom | deprotonation enthalpy (kcal/mol) |
| --- | --- | --- |
| CC(CBr)CC([NH-])=O | N | 354.5 |
| CC([CH-]C(N)=O)CBr | C | 363.9 |